Computed reaction energies (gas phase, 298.15 K, ±3 kJ/mol)

reaction: reaction enthalpy (kJ/mol), ΔG (kJ/mol), log10 K
NCN + O=C(O)OC[N+](=O)[O-] → NCNC(=O)OC[N+](=O)[O-] + O (water): -46.2, -43.8, 7.7
NCNC(=O)O + O=[N+]([O-])CO → NCNC(=O)OC[N+](=O)[O-] + O (water): -1.1, 5.6, -1.0
NCNC(=O)OC(Cl)[N+](=O)[O-] + Cl (hydrogen chloride) → NCNC(=O)OC[N+](=O)[O-] + ClCl (chlorine): 94.5, 90.1, -15.8
NCNC(=O)OCN + 2 O (water) → NCNC(=O)OC[N+](=O)[O-] + 3 [H][H] (hydrogen): 458.9, 445.9, -78.1
CC (ethane) + CC(C)CC(N)CC1CC1 → CC(C)(C)CC(N)CC1CC1 + C (methane): -11.4, -5.1, 0.9
CC(C)(C)CC(N)CC1CC1Cl + Cl (hydrogen chloride) → CC(C)(C)CC(N)CC1CC1 + ClCl (chlorine): 120.5, 118.0, -20.7
CCC(C)(C)C + NCCC1CC1 → CC(C)(C)CC(N)CC1CC1 + C (methane): -17.5, -6.0, 1.0
CC(C)CC(N)CC(C)(C)C → CC(C)(C)CC(N)CC1CC1 + [H][H] (hydrogen): 155.3, 122.1, -21.4
O=C(O)CCC(O)c1cccc(F)c1 → O=C(O)CC=Cc1cccc(F)c1 + O (water): 41.1, -8.7, 1.5
O=C(O)CC=Cc1cc(F)ccc1[N+](=O)[O-] + O (water) → O=C(O)CC=Cc1cccc(F)c1 + O[N+](=O)[O-] (nitric acid): 109.8, 102.2, -17.9
CNC(=O)CC=Cc1cccc(F)c1 + O (water) → O=C(O)CC=Cc1cccc(F)c1 + CN (methylamine): 26.9, 24.2, -4.2
O=C(O)CC=Cc1cc(F)cc([N+](=O)[O-])c1 + O (water) → O=C(O)CC=Cc1cccc(F)c1 + O[N+](=O)[O-] (nitric acid): 121.2, 115.0, -20.1
CS(=O)C(O)CC(Cl)C=O → CS(=O)C(O)C=CC=O + Cl (hydrogen chloride): 46.5, 1.9, -0.3
CS(=O)C(O)C1CC=CCC1C=O → CS(=O)C(O)C=CC=O + C=CC=C (1,3-butadiene): 159.1, 94.4, -16.5
CS(=O)C(O)CC(O)C=O → CS(=O)C(O)C=CC=O + O (water): 44.7, -9.1, 1.6
CS(=O)C(O)C=CC(=O)O + O (water) → CS(=O)C(O)C=CC=O + OO (hydrogen peroxide): 366.5, 360.5, -63.2
C=CCOCCCBr → C=CCOCC=C + Br (hydrogen bromide): 79.1, 34.7, -6.1
C=CCOCC(Br)CBr → C=CCOCC=C + BrBr (bromine): 126.2, 79.1, -13.9
C=CCOCC(C)Cl → C=CCOCC=C + Cl (hydrogen chloride): 77.5, 34.4, -6.0
C=CCOCCC → C=CCOCC=C + [H][H] (hydrogen): 130.7, 96.5, -16.9
NC1CCN(O)C1 + 2 O (water) → O=[N+]([O-])C1CCN(O)C1 + 3 [H][H] (hydrogen): 428.2, 412.9, -72.3
O=[N+]([O-])C1CN(O)CC1Cl + Cl (hydrogen chloride) → O=[N+]([O-])C1CCN(O)C1 + ClCl (chlorine): 107.9, 104.3, -18.3
O=[N+]([O-])C1CC(Cl)N(O)C1 + Cl (hydrogen chloride) → O=[N+]([O-])C1CCN(O)C1 + ClCl (chlorine): 126.9, 122.1, -21.4